Computed conformers of CC(=O)N[C@@H]1CCc2ncn(C)c2CC1 (gas phase, atoms numbered as in the SMILES, hydrogens last, machine-learned potential, ±0.1 kcal/mol)

| conformer | shape | relative energy (kcal/mol) |
| --- | --- | --- |
| 1 | C1-C2-N4-C5 180°; C2-N4-C5-C6 -158° | 0.00 |
| 2 | C1-C2-N4-C5 179°; C2-N4-C5-C6 -156° | 0.36 |
| 3 | C1-C2-N4-C5 174°; C2-N4-C5-C6 -78° | 0.83 |
| 4 | C1-C2-N4-C5 179°; C2-N4-C5-C6 -157° | 0.97 |
| 5 | C1-C2-N4-C5 173°; C2-N4-C5-C6 -90° | 1.19 |